Distorted molecules: computed forces (eV/Å, ±0.009) and positions (Å); atoms in the order of the SMILES, hydrogens last

# C#C/C=C/[C@H]1C[C@@H]1C(C)(C)C

Energy above the relaxed shape: 0.278 eV

atom Fx Fy Fz x y z
C1 -0.003 0.011 -0.026 -2.003 -1.776 4.876
C2 0.001 -0.017 0.037 -1.902 -1.228 3.804
C3 0.001 0.005 -0.018 -1.795 -0.555 2.552
C4 -0.004 -0.009 0.041 -1.224 -1.109 1.472
C5 -0.003 -0.009 -0.028 -1.041 -0.443 0.169
C6 -0.006 0.004 -0.049 -1.211 1.042 -0.005
C7 0.079 -0.083 0.017 0.165 0.444 -0.050
C8 -0.698 0.223 -0.631 1.025 0.396 -1.301
C9 -0.344 0.295 -0.159 0.221 0.144 -2.573
C10 0.083 -0.079 0.021 1.748 1.737 -1.427
C11 2.420 0.936 3.921 1.992 -0.740 -1.220
H12 0.001 0.004 -0.005 -2.090 -2.265 5.814
H13 0.005 -0.007 0.000 -2.207 0.445 2.501
H14 -0.001 0.005 -0.004 -0.841 -2.120 1.556
H15 0.002 0.015 0.008 -1.325 -1.047 -0.683
H16 0.012 0.002 0.006 -1.472 1.636 0.857
H17 0.005 -0.012 0.008 -1.658 1.375 -0.930
H18 0.019 -0.008 -0.003 0.744 0.608 0.852
H19 0.011 0.021 0.014 -0.281 -0.824 -2.551
H20 -0.045 -0.002 -0.064 -0.527 0.918 -2.740
H21 -0.010 0.005 0.032 0.893 0.144 -3.432
H22 -0.015 -0.023 0.001 1.033 2.551 -1.546
H23 -0.003 -0.019 -0.003 2.348 1.940 -0.538
H24 0.004 0.002 -0.008 2.414 1.738 -2.291
H25 0.316 -0.078 -1.000 2.726 -0.766 -1.987
H26 -1.211 -0.375 -1.862 2.653 -0.566 -0.233
H27 -0.615 -0.809 -0.243 1.556 -1.691 -1.038

# CS(=O)(=O)C[C@](N)(O)[C@@H]1CO1

Energy above the relaxed shape: 1.020 eV

atom Fx Fy Fz x y z
C1 0.008 -0.012 0.008 0.308 -0.089 2.821
S2 -0.013 0.013 -0.031 1.551 0.356 1.654
O3 -0.005 -0.004 0.009 1.533 1.786 1.510
O4 0.010 -0.011 0.012 2.766 -0.302 2.033
C5 -0.018 0.007 0.029 1.058 -0.380 0.105
C6 0.407 0.004 -0.039 -0.136 0.247 -0.625
N7 -0.026 -0.020 0.013 0.183 1.569 -1.054
O8 -0.042 -0.041 -0.089 -1.290 0.216 0.210
C9 2.980 -1.114 -2.380 -0.406 -0.593 -1.862
C10 0.105 0.011 -0.246 -1.730 -0.625 -2.471
O11 0.298 0.179 0.017 -1.267 -1.713 -1.647
H12 0.000 0.002 0.001 -0.636 0.350 2.520
H13 -0.006 0.001 0.002 0.657 0.319 3.767
H14 0.000 0.009 0.002 0.250 -1.173 2.880
H15 0.004 0.014 -0.011 0.867 -1.434 0.310
H16 -0.002 -0.001 -0.016 1.960 -0.301 -0.502
H17 -0.006 0.014 -0.011 -0.638 2.011 -1.443
H18 -0.003 0.000 0.014 0.532 2.125 -0.284
H19 0.001 0.007 0.030 -1.672 -0.668 0.109
H20 -3.669 0.909 2.653 0.720 -0.855 -2.665
H21 -0.005 0.007 0.021 -1.822 -0.867 -3.520
H22 -0.017 0.027 0.011 -2.527 -0.040 -2.033

# C=C(CC)CO/C=C/CF

Energy above the relaxed shape: 4.045 eV

atom Fx Fy Fz x y z
C1 -2.858 -2.270 10.982 0.055 -1.071 2.317
C2 2.372 -1.408 -7.431 0.417 -0.872 1.174
C3 -2.587 1.901 -3.303 1.207 -1.960 0.386
C4 1.181 0.318 2.324 1.480 -3.274 1.015
C5 5.881 -4.171 -8.702 0.042 0.389 0.598
O6 2.577 -7.999 5.532 -0.804 0.136 -0.650
C7 -4.093 9.286 -7.452 -1.070 0.992 -1.428
C8 2.407 -1.461 5.079 -0.934 2.355 -1.309
C9 -0.409 -1.370 -2.991 -1.460 3.425 -2.082
F10 -0.647 0.244 -0.196 -0.351 4.096 -2.669
H11 0.230 -0.151 -0.889 -0.491 -0.365 2.975
H12 0.059 0.598 -0.871 0.272 -1.982 2.925
H13 0.324 -0.474 0.167 2.068 -1.421 -0.022
H14 1.281 0.772 2.277 0.567 -2.200 -0.625
H15 -1.352 -0.678 -1.633 2.161 -3.108 1.960
H16 0.538 0.248 0.059 0.546 -3.799 1.282
H17 0.197 -0.365 0.026 2.024 -3.861 0.291
H18 -5.243 5.707 5.565 -0.565 0.906 1.051
H19 -0.625 0.680 0.754 0.951 0.822 0.130
H20 1.276 -0.944 1.734 -1.728 0.822 -2.391
H21 -1.090 -0.403 -2.164 -0.379 2.677 -0.306
H22 0.818 2.558 2.110 -2.044 2.787 -2.992
H23 -0.236 -0.614 -0.976 -1.966 4.189 -1.455